Computed geometry and vibrations (isolated molecules, Å, at the energy minimum)

**CC(=O)C/C=C(\O)CC(F)F, C7H10F2O2**

21
CC(=O)C/C=C(\O)CC(F)F
C -2.70 0.45 -1.48
C -1.25 0.15 -1.71
O -0.87 -0.94 -2.07
C -0.25 1.24 -1.41
C 0.33 1.02 -0.03
C 1.11 -0.02 0.27
O 1.43 -1.02 -0.58
C 1.76 -0.21 1.61
C 1.25 -1.44 2.31
F 1.94 -1.63 3.46
F -0.06 -1.27 2.66
H -3.02 1.23 -2.17
H -3.30 -0.44 -1.63
H -2.84 0.84 -0.47
H -0.71 2.23 -1.46
H 0.54 1.19 -2.16
H 0.12 1.74 0.75
H 0.79 -1.06 -1.31
H 1.59 0.65 2.25
H 2.83 -0.34 1.46
H 1.31 -2.35 1.72

Frequencies (harmonic, cm-1): 36, 46, 71, 85, 143, 148, 186, 234, 291, 341, 378, 410, 468, 525, 557, 575, 650, 699, 710, 765, 820, 859, 898, 942, 1023, 1047, 1054, 1091, 1110, 1150, 1177, 1220, 1242, 1265, 1323, 1329, 1381, 1402, 1408, 1437, 1448, 1467, 1469, 1484, 1489, 1726, 1750, 3044, 3046, 3068, 3114, 3119, 3121, 3139, 3169, 3212, 3553
Zero-point energy: 436 kJ/mol
Entropy at 298.15 K (vibrations below 60 cm^-1 counted as 60): 451.7 J/(mol K)
Rotational constants (GHz): 2.108, 0.526, 0.499

**CS[C@@H]1C[C@@H](C(N)=O)C[C@@H]2CSC[C@@H](F)C[C@H]21, C12H20FNOS2**

37
CS[C@@H]1C[C@@H](C(N)=O)C[C@@H]2CSC[C@@H](F)C[C@H]21
C 0.06 3.50 -2.09
S 1.15 2.46 -1.10
C -0.03 1.18 -0.59
C -1.00 1.75 0.45
C -1.94 0.72 1.06
C -2.99 0.27 0.05
N -3.90 -0.62 0.53
O -3.03 0.67 -1.10
C -1.13 -0.47 1.59
C -0.25 -1.07 0.50
C 0.43 -2.36 0.98
S 1.99 -2.16 1.87
C 3.11 -2.18 0.46
C 3.06 -0.96 -0.43
F 3.97 -1.20 -1.47
C 1.72 -0.63 -1.05
C 0.74 -0.03 -0.03
H -0.69 4.00 -1.49
H -0.42 2.91 -2.87
H 0.69 4.26 -2.56
H -0.59 0.88 -1.48
H -0.40 2.19 1.26
H -1.58 2.56 0.00
H -2.47 1.18 1.89
H -3.99 -0.80 1.51
H -4.69 -0.84 -0.07
H -0.49 -0.13 2.41
H -1.79 -1.24 2.00
H -0.91 -1.36 -0.34
H 0.63 -3.03 0.15
H -0.24 -2.89 1.66
H 2.90 -3.07 -0.14
H 4.12 -2.29 0.87
H 3.44 -0.09 0.11
H 1.30 -1.53 -1.51
H 1.91 0.08 -1.85
H 1.31 0.34 0.83

Frequencies (harmonic, cm-1): 33, 36, 38, 70, 79, 107, 120, 156, 194, 207, 226, 255, 284, 289, 298, 308, 313, 344, 382, 387, 404, 420, 447, 469, 531, 550, 577, 598, 655, 705, 734, 743, 785, 790, 812, 833, 870, 888, 897, 907, 958, 976, 989, 991, 1016, 1033, 1045, 1070, 1092, 1099, 1114, 1122, 1153, 1159, 1172, 1199, 1214, 1233, 1252, 1260, 1268, 1275, 1291, 1292, 1312, 1326, 1349, 1355, 1362, 1376, 1378, 1392, 1394, 1409, 1416, 1422, 1465, 1469, 1474, 1477, 1492, 1496, 1506, 1628, 1758, 2988, 3006, 3018, 3028, 3038, 3042, 3046, 3047, 3052, 3060, 3063, 3072, 3100, 3105, 3107, 3117, 3136, 3146, 3600, 3735
Zero-point energy: 824 kJ/mol
Entropy at 298.15 K (vibrations below 60 cm^-1 counted as 60): 564.6 J/(mol K)
Rotational constants (GHz): 0.471, 0.302, 0.208

**CS[C@@H]1C[C@@H](C(N)=O)C[C@@H]2CSC[C@H](F)C[C@@H]21, C12H20FNOS2**

37
CS[C@@H]1C[C@@H](C(N)=O)C[C@@H]2CSC[C@H](F)C[C@@H]21
C -2.13 -2.13 1.90
S -2.58 -0.51 1.24
C -0.93 0.19 0.95
C -1.11 1.65 0.56
C 0.26 2.35 0.52
C 0.89 2.48 1.90
N 0.11 3.07 2.85
O 2.02 2.11 2.15
C 1.19 1.61 -0.44
C 1.29 0.11 -0.16
C 2.22 -0.51 -1.20
S 2.15 -2.30 -1.39
C 0.80 -2.41 -2.58
C -0.57 -2.11 -2.03
F -1.46 -2.25 -3.10
C -0.77 -0.72 -1.45
C -0.08 -0.57 -0.08
H -3.05 -2.58 2.26
H -1.69 -2.77 1.15
H -1.44 -2.01 2.74
H -0.41 0.15 1.91
H -1.79 2.14 1.26
H -1.57 1.72 -0.43
H 0.11 3.37 0.15
H 0.51 3.22 3.75
H -0.81 3.41 2.64
H 0.81 1.76 -1.46
H 2.18 2.05 -0.40
H 1.76 -0.01 0.82
H 2.02 -0.08 -2.19
H 3.26 -0.27 -0.96
H 0.81 -3.44 -2.96
H 1.01 -1.74 -3.42
H -0.86 -2.86 -1.29
H -1.84 -0.58 -1.34
H -0.41 0.02 -2.17
H 0.09 -1.57 0.32

Frequencies (harmonic, cm-1): 27, 45, 59, 83, 90, 102, 111, 142, 148, 178, 204, 231, 261, 273, 291, 314, 318, 347, 362, 375, 426, 443, 455, 467, 534, 546, 560, 619, 646, 722, 740, 760, 782, 788, 810, 836, 862, 890, 916, 929, 942, 963, 973, 986, 1015, 1017, 1037, 1064, 1080, 1087, 1103, 1127, 1164, 1173, 1179, 1191, 1211, 1230, 1256, 1261, 1272, 1285, 1295, 1301, 1314, 1330, 1347, 1352, 1358, 1370, 1380, 1387, 1401, 1412, 1419, 1434, 1461, 1467, 1475, 1478, 1491, 1498, 1503, 1627, 1756, 3013, 3020, 3030, 3032, 3038, 3042, 3044, 3045, 3047, 3055, 3062, 3084, 3092, 3093, 3101, 3115, 3129, 3145, 3614, 3754
Zero-point energy: 824 kJ/mol
Entropy at 298.15 K (vibrations below 60 cm^-1 counted as 60): 569.0 J/(mol K)
Rotational constants (GHz): 0.501, 0.292, 0.220

**CS[C@@H]1C[C@@H](C(N)=O)C[C@@H]2CSC[C@H](F)C[C@H]21, C12H20FNOS2**

37
CS[C@@H]1C[C@@H](C(N)=O)C[C@@H]2CSC[C@H](F)C[C@H]21
C 2.44 -1.96 -1.35
S 1.25 -2.64 -0.18
C -0.03 -1.36 -0.14
C -0.71 -1.24 -1.51
C -1.90 -0.28 -1.48
C -3.09 -0.84 -0.70
N -3.46 -2.11 -1.03
O -3.68 -0.21 0.15
C -1.48 1.07 -0.93
C -0.80 0.95 0.42
C -0.47 2.34 0.98
S 1.10 3.06 0.44
C 2.15 2.39 1.75
C 2.40 0.89 1.74
F 3.24 0.60 0.66
C 1.20 -0.03 1.67
C 0.43 0.03 0.35
H 2.02 -1.88 -2.35
H 2.81 -0.99 -1.02
H 3.27 -2.66 -1.37
H -0.75 -1.77 0.57
H -0.98 -2.23 -1.87
H 0.02 -0.84 -2.22
H -2.26 -0.16 -2.51
H -4.30 -2.47 -0.61
H -3.05 -2.60 -1.79
H -0.79 1.54 -1.64
H -2.35 1.72 -0.85
H -1.52 0.50 1.12
H -0.45 2.33 2.07
H -1.25 3.04 0.69
H 1.71 2.66 2.71
H 3.11 2.90 1.66
H 2.98 0.65 2.64
H 0.54 0.20 2.52
H 1.57 -1.04 1.83
H 1.10 0.43 -0.42

Frequencies (harmonic, cm-1): 25, 45, 70, 78, 99, 123, 126, 171, 181, 182, 196, 215, 270, 284, 298, 333, 335, 357, 392, 404, 412, 443, 462, 498, 535, 560, 583, 645, 662, 713, 723, 735, 749, 780, 808, 819, 858, 881, 887, 914, 928, 968, 979, 984, 1002, 1029, 1054, 1060, 1084, 1088, 1099, 1126, 1145, 1156, 1173, 1213, 1230, 1237, 1245, 1255, 1274, 1286, 1294, 1309, 1326, 1344, 1351, 1355, 1359, 1373, 1377, 1385, 1394, 1406, 1418, 1422, 1447, 1466, 1478, 1482, 1488, 1495, 1500, 1627, 1755, 3013, 3017, 3024, 3029, 3032, 3036, 3044, 3047, 3050, 3051, 3054, 3090, 3092, 3097, 3101, 3108, 3139, 3155, 3610, 3749
Zero-point energy: 825 kJ/mol
Entropy at 298.15 K (vibrations below 60 cm^-1 counted as 60): 559.3 J/(mol K)
Rotational constants (GHz): 0.509, 0.320, 0.224

**O=C(c1nc[nH]c1Cl)[C@@]12CCNC[C@H]1OCC2, C11H14ClN3O2**

31
O=C(c1nc[nH]c1Cl)[C@@]12CCNC[C@H]1OCC2
O -0.06 0.83 1.82
C 0.37 0.31 0.81
C 1.73 -0.28 0.85
N 2.40 -0.81 -0.25
C 3.56 -1.22 0.20
N 3.69 -0.99 1.53
C 2.54 -0.40 1.96
Cl 2.35 0.03 3.58
C -0.38 0.26 -0.52
C -0.64 -1.19 -0.93
C -1.64 -1.80 0.07
N -2.90 -1.06 0.22
C -2.70 0.36 0.53
C -1.74 0.96 -0.47
O -1.46 2.33 -0.33
C -0.23 2.58 -1.02
C 0.32 1.22 -1.49
H 4.33 -1.68 -0.39
H 4.48 -1.21 2.12
H -1.07 -1.20 -1.93
H 0.28 -1.78 -0.96
H -1.18 -1.86 1.06
H -1.89 -2.82 -0.23
H -3.42 -1.14 -0.65
H -2.32 0.45 1.55
H -3.67 0.86 0.48
H -2.19 0.78 -1.46
H -0.40 3.26 -1.85
H 0.46 3.06 -0.32
H -0.02 0.99 -2.51
H 1.40 1.17 -1.47

Frequencies (harmonic, cm-1): 22, 52, 94, 106, 132, 166, 180, 187, 217, 248, 269, 322, 352, 370, 391, 438, 467, 478, 521, 551, 564, 610, 633, 658, 678, 699, 782, 791, 811, 833, 848, 884, 917, 944, 951, 972, 979, 1008, 1021, 1068, 1085, 1096, 1126, 1148, 1157, 1163, 1171, 1193, 1222, 1230, 1231, 1243, 1291, 1307, 1322, 1332, 1356, 1360, 1363, 1376, 1387, 1396, 1433, 1455, 1487, 1496, 1502, 1506, 1509, 1527, 1533, 1559, 1731, 2902, 3022, 3031, 3041, 3058, 3078, 3085, 3090, 3112, 3141, 3146, 3264, 3506, 3659
Zero-point energy: 662 kJ/mol
Entropy at 298.15 K (vibrations below 60 cm^-1 counted as 60): 501.0 J/(mol K)
Rotational constants (GHz): 0.713, 0.304, 0.297

**C[Si](C)(C)[C@@H]1CCC[C@@H](C(=O)Cc2nncs2)[C@]1(CO)[Si](C)(C)C, C17H32N2O2SSi2**

56
C[Si](C)(C)[C@@H]1CCC[C@@H](C(=O)Cc2nncs2)[C@]1(CO)[Si](C)(C)C
C 3.34 -0.51 0.40
Si 2.46 0.60 -0.83
C 3.17 0.16 -2.51
C 2.94 2.38 -0.47
C 0.58 0.34 -1.00
C 0.06 1.36 -2.03
C -1.34 1.02 -2.53
C -2.31 0.86 -1.37
C -1.83 -0.14 -0.31
C -1.92 -1.57 -0.82
O -1.43 -1.95 -1.86
C -2.70 -2.58 0.04
C -1.91 -3.82 0.26
N -1.23 -4.03 1.35
N -0.53 -5.21 1.33
C -0.71 -5.85 0.22
S -1.74 -5.07 -0.91
C -0.38 0.19 0.21
C 0.11 -1.00 1.06
O -0.81 -1.28 2.10
Si -0.51 1.69 1.42
C 0.85 1.56 2.71
C -2.15 1.66 2.33
C -0.39 3.40 0.65
H 3.17 -0.23 1.44
H 3.05 -1.55 0.28
H 4.41 -0.44 0.22
H 2.86 0.85 -3.29
H 2.87 -0.85 -2.81
H 4.26 0.18 -2.46
H 4.03 2.47 -0.56
H 2.49 3.07 -1.19
H 2.67 2.71 0.53
H 0.56 -0.64 -1.51
H 0.06 2.36 -1.60
H 0.74 1.39 -2.89
H -1.70 1.81 -3.19
H -1.31 0.10 -3.11
H -3.30 0.56 -1.73
H -2.44 1.82 -0.87
H -2.50 -0.09 0.55
H -3.62 -2.80 -0.49
H -2.94 -2.15 1.01
H -0.24 -6.80 0.02
H 0.23 -1.87 0.41
H 1.09 -0.77 1.48
H -0.84 -2.25 2.21
H 0.81 2.43 3.36
H 1.85 1.52 2.27
H 0.71 0.67 3.32
H -2.99 1.86 1.67
H -2.14 2.44 3.10
H -2.31 0.70 2.82
H -1.20 3.60 -0.05
H -0.47 4.13 1.46
H 0.55 3.59 0.14

Frequencies (harmonic, cm-1): 18, 40, 48, 70, 73, 86, 94, 102, 117, 123, 151, 153, 163, 171, 179, 185, 195, 200, 202, 210, 212, 214, 227, 229, 234, 245, 246, 254, 256, 271, 278, 287, 304, 322, 325, 333, 366, 412, 449, 498, 528, 543, 552, 597, 606, 624, 639, 641, 664, 680, 686, 689, 691, 693, 694, 698, 729, 760, 769, 771, 775, 782, 788, 826, 831, 848, 856, 858, 862, 866, 872, 876, 885, 897, 915, 935, 956, 974, 1033, 1055, 1060, 1068, 1084, 1095, 1100, 1126, 1140, 1158, 1181, 1236, 1246, 1250, 1273, 1278, 1283, 1286, 1288, 1292, 1293, 1298, 1302, 1321, 1326, 1349, 1357, 1371, 1384, 1392, 1419, 1446, 1448, 1457, 1458, 1459, 1460, 1462, 1467, 1469, 1471, 1474, 1476, 1478, 1482, 1486, 1491, 1493, 1495, 1504, 1541, 1749, 2948, 2986, 3022, 3023, 3024, 3026, 3026, 3026, 3029, 3040, 3053, 3060, 3062, 3090, 3090, 3098, 3098, 3101, 3102, 3104, 3106, 3109, 3110, 3116, 3120, 3122, 3128, 3129, 3139, 3153, 3247, 3672
Zero-point energy: 1233 kJ/mol
Entropy at 298.15 K (vibrations below 60 cm^-1 counted as 60): 764.1 J/(mol K)
Rotational constants (GHz): 0.282, 0.140, 0.130